Calculated conformers (gas phase, atoms numbered as in the SMILES, hydrogens last, from a machine-learned potential, ±0.4 kJ/mol)

C[C@@H](c1ccccc1)[C@@](F)(NN)C(C)(C)C:

conformer: shape | relative energy (kJ/mol)
1: C1-C2-C3-C4 27°; C1-C2-C9-F10 173°; C2-C9-N11-N12 -81°; C9-N11-N12-H27 89°; C2-C9-C13-C14 41° | 0.0
2: C1-C2-C3-C4 22°; C1-C2-C9-F10 37°; C2-C9-N11-N12 -67°; C9-N11-N12-H27 -29°; C2-C9-C13-C14 167° | 1.0
3: C1-C2-C3-C4 34°; C1-C2-C9-F10 -149°; C2-C9-N11-N12 -59°; C9-N11-N12-H27 168°; C2-C9-C13-C14 65° | 2.3
4: C1-C2-C3-C4 67°; C1-C2-C9-F10 -67°; C2-C9-N11-N12 -78°; C9-N11-N12-H27 -81°; C2-C9-C13-C14 -173° | 15.3

C[C@@H](c1ccccc1)[C@](F)(NN)C(C)(C)C:

1: C1-C2-C3-C4 68°; C1-C2-C9-F10 61°; C2-C9-N11-N12 164°; C9-N11-N12-H27 89°; C2-C9-C13-C14 81° | 0.0
2: C1-C2-C3-C4 -108°; C1-C2-C9-F10 51°; C2-C9-N11-N12 61°; C9-N11-N12-H27 75°; C2-C9-C13-C14 -45° | 2.3
3: C1-C2-C3-C4 60°; C1-C2-C9-F10 -60°; C2-C9-N11-N12 147°; C9-N11-N12-H27 89°; C2-C9-C13-C14 160° | 6.5